## Calculated tautomeric equilibria (gas phase, 298.15 K, ±0.2 to 0.7 kcal/mol)

tautomer A,tautomer B,ΔH (A to B) (kcal/mol),ΔG (A to B) (kcal/mol)
CC(=O)CCCO,CC(O)=CCCO,9.1,9.6
C=C(O)CCCO,CC(O)=CCCO,-3.1,-3.7
CC(=O)CCN,CC(O)=CCN,7.3,8.4
C=C(O)CCN,CC(O)=CCN,-2.7,-3.0
CC(=O)CP(C)C,CC(O)=CP(C)C,6.8,7.3
C=C(O)CP(C)C,CC(O)=CP(C)C,-5.6,-5.6
CC(=O)CS,CC(O)=CS,5.2,6.1
C=C(O)CS,CC(O)=CS,-5.4,-5.5
CC(O)C=S,CC(O)=CS,-7.9,-8.1
C=C(S)Cc1ccc(F)cc1,CC(S)=Cc1ccc(F)cc1,-2.9,-2.8
CC(=S)Cc1ccc(F)cc1,CC(S)=Cc1ccc(F)cc1,-0.7,-0.6
C=C(CC)c1ccc(N)cc1,CC=C(C)c1ccc(N)cc1,-1.0,-1.3
CCC(C)=C1C=CC(=N)C=C1,CC=C(C)c1ccc(N)cc1,-17.2,-17.3
C=C(O)N=C(C)CCC,CCC=C(C)NC(C)=O,-18.7,-19.8
CCC=C(C)N=C(C)O,CCC=C(C)NC(C)=O,-8.2,-8.9
C=C(O)NC(C)=CCC,CCC=C(C)NC(C)=O,-23.7,-24.3
CCCC(C)=NC(C)=O,CCC=C(C)NC(C)=O,-1.6,-1.4
COC(=O)C=C(C)C(=N)O,COC(=O)C=C(C)C(N)=O,-10.6,-10.4
COC=C(C)C=C(C)O,COC=C(C)CC(C)=O,-5.8,-6.7
C=C(O)CC(C)=COC,COC=C(C)CC(C)=O,-10.7,-11.6
COCC(C)=O,COC=C(C)O,7.2,7.7
C=C(O)COC,COC=C(C)O,-2.9,-3.5
C=C(O)CC=C(C)c1ccc(OC)cc1,COc1ccc(C(C)=CCC(C)=O)cc1,-11.6,-12.1
COc1ccc(C(C)C=CC(C)=O)cc1,COc1ccc(C(C)=CCC(C)=O)cc1,-0.5,-0.9
COc1ccc(C(C)=CC=C(C)O)cc1,COc1ccc(C(C)=CCC(C)=O)cc1,-5.3,-5.3
C=C(O)C=CC(C)c1ccc(OC)cc1,COc1ccc(C(C)=CCC(C)=O)cc1,-11.3,-12.1
COc1ccc(C(C)C=O)cc1,COc1ccc(C(C)=CO)cc1,5.4,5.8